Computed conformers (gas phase, atoms numbered as in the SMILES, hydrogens last, ±0.004 eV)

C[S@@](=O)[C@H](Cl)CB(O)O

| conformer | shape | relative energy (eV) |
| --- | --- | --- |
| 1 | C1-S2-C4-Cl5 66°; S2-C4-C6-B7 -161°; C4-C6-B7-O8 24°; C6-B7-O8-H16 178°; C6-B7-O9-H17 2° | 0.000 |
| 2 | C1-S2-C4-Cl5 -51°; S2-C4-C6-B7 62°; C4-C6-B7-O8 -139°; C6-B7-O8-H16 -177°; C6-B7-O9-H17 -15° | 0.020 |
| 3 | C1-S2-C4-Cl5 -53°; S2-C4-C6-B7 -175°; C4-C6-B7-O8 -136°; C6-B7-O8-H16 4°; C6-B7-O9-H17 -180° | 0.023 |

C/N=C(\CCC(=O)O)OC

| conformer | shape | relative energy (eV) |
| --- | --- | --- |
| 1 | N2-C3-C4-C5 -126°; C3-C4-C5-C6 68°; C4-C5-C6-O7 14°; C5-C6-O8-H18 -179°; N2-C3-O9-C10 0° | 0.000 |
| 2 | N2-C3-C4-C5 98°; C3-C4-C5-C6 -180°; C4-C5-C6-O7 2°; C5-C6-O8-H18 -180°; N2-C3-O9-C10 -1° | 0.027 |
| 3 | N2-C3-C4-C5 -167°; C3-C4-C5-C6 -180°; C4-C5-C6-O7 1°; C5-C6-O8-H18 -180°; N2-C3-O9-C10 0° | 0.032 |
| 4 | N2-C3-C4-C5 124°; C3-C4-C5-C6 -60°; C4-C5-C6-O7 133°; C5-C6-O8-H18 -180°; N2-C3-O9-C10 -2° | 0.063 |
| 5 | N2-C3-C4-C5 128°; C3-C4-C5-C6 -59°; C4-C5-C6-O7 141°; C5-C6-O8-H18 -179°; N2-C3-O9-C10 -1° | 0.063 |

C=C/C=C(/N)C(=O)Cl

| conformer | shape | relative energy (eV) |
| --- | --- | --- |
| 1 | C1-C2-C3-C4 179°; C3-C4-N5-H13 -19°; C3-C4-C6-O7 -13° | 0.000 |
| 2 | C1-C2-C3-C4 179°; C3-C4-N5-H13 26°; C3-C4-C6-O7 -163° | 0.067 |
| 3 | C1-C2-C3-C4 43°; C3-C4-N5-H13 27°; C3-C4-C6-O7 -144° | 0.256 |
| 4 | C1-C2-C3-C4 47°; C3-C4-N5-H13 22°; C3-C4-C6-O7 46° | 0.256 |
| 5 | C1-C2-C3-C4 40°; C3-C4-N5-H13 -151°; C3-C4-C6-O7 -139° | 0.298 |